**Geometry, computed (gas phase, Å, at the energy minimum)**

CCOCc1cc2ccc(NN)cc2c2c([P@@](C)CCN)snc12, C17H23N4OPS

47
CCOCc1cc2ccc(NN)cc2c2c([P@@](C)CCN)snc12 C17H23N4OPS
H -2.7418 1.9507 5.0922
C -0.6490 2.0222 1.0771
C 0.5400 -0.4169 0.2851
C -0.4006 2.8598 -1.2336
N 1.1546 1.4501 -4.2429
P 1.6369 -2.6337 -1.2907
H -1.9646 -2.9816 -2.4073
H -2.4686 3.6847 4.8900
H -0.1769 3.4216 5.8855
C 0.1181 -0.1740 1.6346
C -0.9682 2.6972 6.0715
C 0.6699 1.5366 -2.9421
C 0.0256 2.7214 -2.5329
H -1.1087 -1.5906 -1.7601
H 0.9493 -0.5423 -4.3900
H -0.0202 1.0387 4.0968
H 2.4842 0.0180 -4.5091
C -1.9733 2.7164 4.9353
H 0.2793 -4.2036 -2.5084
H 1.3415 -0.3939 -2.3384
H -1.1065 2.9632 1.3501
C 0.0309 -3.4189 -1.7863
H -1.6485 0.4933 3.7170
C -0.4815 1.0723 2.0272
C -0.8862 1.2402 3.4581
C -0.2223 1.8347 -0.2849
H -1.4643 2.9582 7.0059
H 2.6817 -4.7962 -1.2655
H -0.5653 -2.8084 -4.3619
C 1.0436 -1.7144 0.1696
H -0.5172 1.7148 6.1979
S 0.9602 -2.4302 1.7142
C 2.3834 -4.1031 -0.4792
N -0.5777 -2.0222 -3.7231
H -0.1154 3.5254 -3.2440
N 0.3007 -1.1679 2.5049
H -0.8828 3.7772 -0.9218
H 3.2774 -3.8096 0.0685
C 0.8452 0.5112 -2.0264
H -1.2624 -1.3721 -4.0896
H 1.6982 -4.6184 0.1955
C 0.3965 0.6373 -0.7033
H 0.6360 1.9914 -4.9129
C -0.9954 -2.4725 -2.3929
H -0.3966 -3.9073 -0.9074
O -1.3863 2.5408 3.6590
N 1.5271 0.2004 -4.7814

Rotational constants (GHz): 0.287, 0.142, 0.103

CCOCc1ccc(C(F)F)c(/C=N/O)n1, C10H12F2N2O2

28
CCOCc1ccc(C(F)F)c(/C=N/O)n1 C10H12F2N2O2
H 4.9103 -1.0960 -1.1701
H 1.5966 1.0860 -0.8935
C 1.3321 -1.2792 0.4861
C 3.6199 -1.7383 0.4190
C -0.4662 1.7226 -0.9464
C -3.2607 -0.2822 0.6352
H -6.1311 0.3077 1.0316
C 0.5773 0.8729 -0.6148
C -1.9690 0.2199 0.1483
O 2.5909 -0.8408 0.0468
H 1.3151 -1.3960 1.5760
H 3.6352 -1.8451 1.5096
O -5.4049 -0.3175 1.0907
C -2.8806 2.3540 -0.9166
F -3.1516 3.1701 0.1370
C 0.2782 -0.2867 0.0890
H 3.4168 -2.7269 -0.0081
C -1.7650 1.4107 -0.5659
H -3.2488 -1.2705 1.0841
H 1.0811 -2.2535 0.0500
H 5.1203 -0.2091 0.3433
H -3.8007 1.8574 -1.2034
C 4.9307 -1.1905 -0.0864
H 5.7486 -1.8541 0.1895
N -0.9613 -0.6077 0.4569
H -0.2813 2.6262 -1.5072
N -4.3362 0.4010 0.5598
F -2.4954 3.1654 -1.9406

Rotational constants (GHz): 0.961, 0.231, 0.191

CCOCc1cccc([Si](C)(C)C)n1, C11H19NOSi

33
CCOCc1cccc([Si](C)(C)C)n1 C11H19NOSi
H 2.6171 -1.2952 3.6913
H 0.0025 -0.6869 2.4327
Si -1.6856 -0.5824 -2.4179
H 1.8049 2.0947 1.2103
C -0.8716 -2.2140 -2.8053
H 3.8537 0.7865 4.3210
C 0.6212 0.3831 0.7022
H -3.7875 0.0833 -1.2885
H 1.4455 -1.3341 1.6478
H -2.6388 -0.1749 -4.6602
C -1.9897 0.3870 -3.9865
H -0.6505 -2.7466 -1.8802
C 0.9405 -0.4055 1.9402
H 2.4071 1.3978 5.1298
C 0.8098 2.3044 -0.6981
C -0.0381 1.6715 -1.5987
H -2.4747 1.3427 -3.7826
O 1.7526 0.3491 2.8048
H 0.0666 -2.0706 -3.3425
H 3.2272 -0.0388 5.7537
H 1.1697 -0.6728 4.4943
N -0.1952 -0.2315 -0.1553
H -1.0581 0.5870 -4.5180
C 2.9471 0.4964 4.8476
H 1.2004 3.2907 -0.9085
H -1.5189 -2.8440 -3.4167
H -0.3184 2.1566 -2.5238
C 2.0863 -0.3778 3.9705
H -3.0921 -1.3618 -0.5530
H -3.9688 -1.4826 -2.0832
C 1.1501 1.6514 0.4767
C -3.2856 -0.8612 -1.5019
C -0.5287 0.3987 -1.3021

Rotational constants (GHz): 1.344, 0.253, 0.229

CCOCc1cnnc(NC)c1Cl, C8H12ClN3O

25
CCOCc1cnnc(NC)c1Cl C8H12ClN3O
H -2.2712 -5.1160 -1.3522
C -0.0203 -0.0855 0.0381
H -0.5098 -4.9321 -1.3123
H -1.1484 1.6743 0.4559
N 0.3965 -2.4379 -1.3603
N -1.6157 -3.2938 -0.6419
C 0.7543 3.2724 1.2440
C -0.2113 1.2027 0.7787
H 0.6945 3.0703 2.3196
H -0.1749 3.7718 0.9471
H -2.5394 -3.0762 -0.3166
C -0.9654 -1.0746 0.0569
H -1.4362 -4.1311 -2.5757
Cl -2.4435 -0.8840 0.9361
O 0.8800 2.0498 0.5405
N 1.3263 -1.4829 -1.3793
H 1.9991 4.3282 -0.1469
C -1.4484 -4.4288 -1.5266
C -0.7261 -2.2668 -0.6593
H 1.9249 0.3752 -0.7753
C 1.9532 4.1281 0.9214
C 1.1358 -0.3570 -0.7140
H -0.3144 0.9930 1.8516
H 1.8904 5.0773 1.4511
H 2.8699 3.6236 1.2191

Rotational constants (GHz): 1.433, 0.359, 0.289